Electron affinities of radicals (computed, isolated molecules, 298.15 K, from a machine-learned potential, ±2 kJ/mol)

| radical | anion | electron affinity (kJ/mol) |
| --- | --- | --- |
| C=C[CH]C(=O)OCc1ccc(N)cc1 | C=C[CH-]C(=O)OCc1ccc(N)cc1 | 173.4 |
| C=CCC(=O)OCc1ccc([NH])cc1 | C=CCC(=O)OCc1ccc([NH-])cc1 | 188.1 |
| COC(=O)[C]1CC(C)OC1=O | COC(=O)[C-]1CC(C)OC1=O | 254.7 |